A relaxed molecule, calculated positions (Å). Atoms in no particular order

23
C6H12O5
H 0.47 -0.85 -1.04
C 0.80 1.22 -0.82
C -1.43 -1.43 0.90
H -1.48 -3.55 0.65
H -0.96 0.13 -1.35
O 0.56 1.91 -1.93
H 1.11 3.49 -3.06
H 1.28 3.75 -1.30
O 0.16 -3.10 1.73
H 0.67 -2.31 1.91
C -0.73 -2.76 0.69
H -0.22 -2.77 -0.28
H 1.19 0.34 1.37
O 0.55 -0.35 1.61
C 1.42 3.05 -2.12
H -1.84 -1.41 1.92
O 1.66 1.51 -0.02
C -0.55 -0.20 0.74
H 2.46 2.74 -2.16
C -0.10 0.01 -0.70
O -1.27 0.97 1.06
H -1.47 0.93 2.00
H -2.27 -1.33 0.21

Bonds of each atom but hydrogen, with their lengths:
C2: O6 1.33, O17 1.21, C20 1.51
C3: C11 1.52, H16 1.10, C18 1.52, H23 1.09
O6: C2 1.33, C15 1.44
O9: H10 0.96, C11 1.41
C11: C3 1.52, H4 1.09, O9 1.41, H12 1.10
O14: H13 0.97, C18 1.41
C15: O6 1.44, H7 1.08, H8 1.09, H19 1.09
O17: C2 1.21
C18: C3 1.52, O14 1.41, C20 1.52, O21 1.41
C20: H1 1.09, C2 1.51, H5 1.08, C18 1.52
O21: C18 1.41, H22 0.96

Double bond: C2=O17

SMILES: COC(=O)CC(O)(O)CCO

Atoms in the order of the SMILES: C15, O6, C2, O17, C20, C18, O14, O21, C3, C11, O9